## Tautomers (calculated, gas phase, 298.15 K, machine-learned potential, ±0.02 eV)

tautomer A: tautomer B | ΔH (A to B) (eV) | ΔG (A to B) (eV)
C=CC1COC(C=O)C1: C=CC1COC(=CO)C1 | 0.170 | 0.183
CC(=O)Nc1cocc1Cl: CC(O)=Nc1cocc1Cl | 0.523 | 0.548
CC(=O)Nc1cocc1Cl: C=C(O)Nc1cocc1Cl | 1.117 | 1.129